**Interaction energies of CBNC(C)=O and C=C, N···C, computed (isolated molecules, molecules kept rigid in the shapes that they have in contact, zero with the same shapes far apart, ±0.1 kcal/mol)**

distance (Å): interaction energy (kcal/mol)
- 3.12: -1.7
- 3.32: -3.1
- 3.52: -3.5
- 3.72: -3.3
- 3.92: -2.9
- 4.22: -2.2
- 4.52: -1.7
- 5.02: -1.0
- 5.52: -0.6
- 6.52: -0.2
- 7.52: -0.1
- 9.52: 0.0